Proton affinities, calculated (isolated molecules, 298.15 K, ±0.5 kcal/mol):

**CS(=O)(=O)COC(=O)C(O)Cl**

ion formed	atom	proton affinity (kcal/mol)
CS(=O)(=[OH+])COC(=O)C(O)Cl	O	190.5
CS(=O)(=O)COC(=[OH+])C(O)Cl	O	187.7
CS(=O)(=O)C[OH+]C(=O)C(O)Cl	O	170.5

**CC(=O)OC=CCC(C)C**

ion formed	atom	proton affinity (kcal/mol)
CC(=[OH+])OC=CCC(C)C	O	197.8
CC(=O)[OH+]C=CCC(C)C	O	180.8

**NC=C=CC1CC1**

ion formed	atom	proton affinity (kcal/mol)
[NH3+]C=C=CC1CC1	N	215.1

**CN(C)c1cnno1**

ion formed	atom	proton affinity (kcal/mol)
CN(C)c1cn[nH+]o1	N	207.6
CN(C)c1c[nH+]no1	N	207.0

**CC(=O)Nc1cccc(C(=O)OCC2CC2)c1**

ion formed	atom	proton affinity (kcal/mol)
CC(=[OH+])Nc1cccc(C(=O)OCC2CC2)c1	O	211.8
CC(=O)Nc1cccc(C(=[OH+])OCC2CC2)c1	O	211.1
CC(=O)Nc1cccc(C(=O)[OH+]CC2CC2)c1	O	190.8

**COc1ccc(-c2cccnc2)cc1**

ion formed	atom	proton affinity (kcal/mol)
COc1ccc(-c2ccc[nH+]c2)cc1	N	229.0
C[OH+]c1ccc(-c2cccnc2)cc1	O	186.6

**CC(C)(C)BCC=O**

ion formed	atom	proton affinity (kcal/mol)
CC(C)(C)BCC=[OH+]	O	196.0

**Oc1ncccc1Cl**

ion formed	atom	proton affinity (kcal/mol)
Oc1[nH+]cccc1Cl	N	216.4
[OH2+]c1ncccc1Cl	O	174.3

**CC(C)C1CCOCC1**

ion formed	atom	proton affinity (kcal/mol)
CC(C)C1CC[OH+]CC1	O	199.3

**Sc1cc(S)[nH]n1**

ion formed	atom	proton affinity (kcal/mol)
Sc1cc([SH2+])n[nH]1	S	186.5
Sc1cc([SH2+])[nH]n1	S	175.0

**CCc1cccnc1Cc1ccccc1**

ion formed	atom	proton affinity (kcal/mol)
CCc1ccc[nH+]c1Cc1ccccc1	N	234.7

**FC(F)(F)CO[SiH3]**

ion formed	atom	proton affinity (kcal/mol)
FC(F)(F)C[OH+][SiH3]	O	177.0